Conformers (calculated, gas phase, atoms numbered as in the SMILES, hydrogens last, ±0.004 eV)

**OCc1nncc(CO/C=N/O)n1**

conformer: shape | relative energy (eV)
1: H14-O1-C2-C3 -1°; O1-C2-C3-N4 1°; C6-C7-C8-O9 -1°; C7-C8-O9-C10 -180°; C8-O9-C10-N11 0°; hydrogen bond O1-H···N4 2.03 Å | 0.000
2: H14-O1-C2-C3 2°; O1-C2-C3-N4 -2°; C6-C7-C8-O9 14°; C7-C8-O9-C10 75°; C8-O9-C10-N11 -5°; hydrogen bond O1-H···N4 2.03 Å | 0.003
3: H14-O1-C2-C3 12°; O1-C2-C3-N4 172°; C6-C7-C8-O9 2°; C7-C8-O9-C10 179°; C8-O9-C10-N11 0°; hydrogen bond O1-H···N13 2.06 Å | 0.033
4: H14-O1-C2-C3 0°; O1-C2-C3-N4 -179°; C6-C7-C8-O9 13°; C7-C8-O9-C10 76°; C8-O9-C10-N11 -4°; hydrogen bond O1-H···N13 2.04 Å | 0.040
5: H14-O1-C2-C3 2°; O1-C2-C3-N4 -1°; C6-C7-C8-O9 -121°; C7-C8-O9-C10 71°; C8-O9-C10-N11 0°; hydrogen bond O1-H···N4 2.03 Å | 0.056

**OCc1nnccc1CCc1noc([C@@H](O)c2csnn2)c1F**

1: H24-O1-C2-C3 -80°; O1-C2-C3-N4 -90°; C7-C8-C9-C10 66°; C8-C9-C10-C11 55°; C9-C10-C11-N12 79°; hydrogen bond O1-H···N12 2.12 Å; hydrogen bond O16-H···N21 2.10 Å | 0.000
2: H24-O1-C2-C3 53°; O1-C2-C3-N4 -130°; C7-C8-C9-C10 95°; C8-C9-C10-C11 -11°; C9-C10-C11-N12 98°; hydrogen bond O1-H···N12 2.09 Å; hydrogen bond O16-H···N21 2.15 Å | 0.054
3: H24-O1-C2-C3 -16°; O1-C2-C3-N4 15°; C7-C8-C9-C10 107°; C8-C9-C10-C11 -43°; C9-C10-C11-N12 115°; hydrogen bond O1-H···N4 1.99 Å | 0.054
4: H24-O1-C2-C3 -179°; O1-C2-C3-N4 120°; C7-C8-C9-C10 76°; C8-C9-C10-C11 54°; C9-C10-C11-N12 85°; hydrogen bond O16-H···N21 2.05 Å | 0.079
5: H24-O1-C2-C3 3°; O1-C2-C3-N4 -3°; C7-C8-C9-C10 91°; C8-C9-C10-C11 -59°; C9-C10-C11-N12 -86°; hydrogen bond O1-H···N4 1.96 Å | 0.134

**OCc1nncnc1F**

1: H10-O1-C2-C3 0°; O1-C2-C3-N4 0°; hydrogen bond O1-H···N4 2.04 Å | 0.000
2: H10-O1-C2-C3 75°; O1-C2-C3-N4 121° | 0.083
3: H10-O1-C2-C3 170°; O1-C2-C3-N4 112° | 0.121

**OCc1nncnc1OC[C@@H]1CN[C@@H]2SCC[C@@H]2C1**

1: H20-O1-C2-C3 1°; O1-C2-C3-N4 -1°; N7-C8-O9-C10 -1°; C8-O9-C10-C11 -178°; O9-C10-C11-C12 -178°; C10 on C11 equatorial; S15 on C14 axial; C17 on C18 equatorial; hydrogen bond O1-H···N4 2.02 Å | 0.000
2: H20-O1-C2-C3 65°; O1-C2-C3-N4 123°; N7-C8-O9-C10 9°; C8-O9-C10-C11 100°; O9-C10-C11-C12 59°; C10 on C11 equatorial; S15 on C14 axial; C17 on C18 equatorial | 0.009
3: H20-O1-C2-C3 85°; O1-C2-C3-N4 123°; N7-C8-O9-C10 -6°; C8-O9-C10-C11 -172°; O9-C10-C11-C12 60°; hydrogen bond O1-H···N13 2.01 Å | 0.082
4: H20-O1-C2-C3 -1°; O1-C2-C3-N4 1°; N7-C8-O9-C10 1°; C8-O9-C10-C11 82°; O9-C10-C11-C12 -172°; hydrogen bond O1-H···N4 2.02 Å | 0.131
5: H20-O1-C2-C3 178°; O1-C2-C3-N4 -112°; N7-C8-O9-C10 4°; C8-O9-C10-C11 176°; O9-C10-C11-C12 -62°; C10 on C11 equatorial; S15 on C14 axial; C17 on C18 equatorial | 0.154

**OCc1nncnc1OC[C@@H]1CN[C@@H]2SCC[C@H]2C1**

1: H20-O1-C2-C3 -1°; O1-C2-C3-N4 0°; N7-C8-O9-C10 1°; C8-O9-C10-C11 -180°; O9-C10-C11-C12 -64°; C10 on C11 axial; S15 on C14 equatorial; C17 on C18 equatorial; hydrogen bond O1-H···N4 2.03 Å | 0.000
2: H20-O1-C2-C3 0°; O1-C2-C3-N4 0°; N7-C8-O9-C10 -1°; C8-O9-C10-C11 -179°; O9-C10-C11-C12 -179°; C10 on C11 axial; S15 on C14 equatorial; C17 on C18 equatorial; hydrogen bond O1-H···N4 2.03 Å | 0.000
3: H20-O1-C2-C3 1°; O1-C2-C3-N4 -1°; N7-C8-O9-C10 1°; C8-O9-C10-C11 175°; O9-C10-C11-C12 -64°; C10 on C11 axial; S15 on C14 equatorial; C17 on C18 equatorial; hydrogen bond O1-H···N4 2.03 Å | 0.001
4: H20-O1-C2-C3 65°; O1-C2-C3-N4 122°; N7-C8-O9-C10 2°; C8-O9-C10-C11 79°; O9-C10-C11-C12 175°; C10 on C11 axial; S15 on C14 equatorial; C17 on C18 equatorial | 0.066
5: H20-O1-C2-C3 -176°; O1-C2-C3-N4 112°; N7-C8-O9-C10 -5°; C8-O9-C10-C11 -174°; O9-C10-C11-C12 178°; C10 on C11 axial; S15 on C14 equatorial; C17 on C18 equatorial | 0.143

**OCc1nncnc1OC[C@@H]1CN[C@H]2SCC[C@@H]2C1**

1: H20-O1-C2-C3 1°; O1-C2-C3-N4 -1°; N7-C8-O9-C10 2°; C8-O9-C10-C11 82°; O9-C10-C11-C12 -178°; C10 on C11 equatorial; S15 on C14 equatorial; C17 on C18 equatorial; hydrogen bond O1-H···N4 2.02 Å | 0.000
2: H20-O1-C2-C3 0°; O1-C2-C3-N4 0°; N7-C8-O9-C10 2°; C8-O9-C10-C11 82°; O9-C10-C11-C12 -178°; C10 on C11 equatorial; S15 on C14 equatorial; C17 on C18 equatorial; hydrogen bond O1-H···N4 2.02 Å | 0.031
3: H20-O1-C2-C3 -2°; O1-C2-C3-N4 1°; N7-C8-O9-C10 0°; C8-O9-C10-C11 103°; O9-C10-C11-C12 -65°; C10 on C11 equatorial; S15 on C14 equatorial; C17 on C18 equatorial; hydrogen bond O1-H···N4 2.02 Å | 0.033
4: H20-O1-C2-C3 64°; O1-C2-C3-N4 122°; N7-C8-O9-C10 3°; C8-O9-C10-C11 -180°; O9-C10-C11-C12 67°; C10 on C11 equatorial; S15 on C14 equatorial; C17 on C18 equatorial | 0.091
5: H20-O1-C2-C3 -65°; O1-C2-C3-N4 -122°; N7-C8-O9-C10 -3°; C8-O9-C10-C11 -83°; O9-C10-C11-C12 -61°; C10 on C11 equatorial; S15 on C14 equatorial; C17 on C18 equatorial | 0.099